## Conformers (calculated, gas phase, atoms numbered as in the SMILES, hydrogens last, machine-learned potential, ±0.004 eV)

### CC(=O)OCC(=O)/C=C(/O)[SiH3]

conformer,shape,energy above the lowest (eV)
1,C1-C2-O4-C5 -173°; C2-O4-C5-C6 73°; O4-C5-C6-O7 5°; C5-C6-C8-C9 -179°; C8-C9-O10-H18 180°,0.000
2,C1-C2-O4-C5 -180°; C2-O4-C5-C6 73°; O4-C5-C6-O7 -166°; C5-C6-C8-C9 179°; C8-C9-O10-H18 -180°,0.021
3,C1-C2-O4-C5 -179°; C2-O4-C5-C6 -177°; O4-C5-C6-O7 -179°; C5-C6-C8-C9 179°; C8-C9-O10-H18 180°,0.041
4,C1-C2-O4-C5 180°; C2-O4-C5-C6 180°; O4-C5-C6-O7 0°; C5-C6-C8-C9 180°; C8-C9-O10-H18 -180°,0.086

### CC(=O)OCC(=O)/C=C(\O)[SiH3]

conformer,shape,energy above the lowest (eV)
1,C1-C2-O4-C5 -173°; C2-O4-C5-C6 74°; O4-C5-C6-O7 2°; C5-C6-C8-C9 -179°; C8-C9-O10-H18 0°; hydrogen bond O10-H···O7 1.70 Å,0.000
2,C1-C2-O4-C5 -180°; C2-O4-C5-C6 -74°; O4-C5-C6-O7 167°; C5-C6-C8-C9 -179°; C8-C9-O10-H18 0°; hydrogen bond O10-H···O7 1.69 Å,0.023
3,C1-C2-O4-C5 179°; C2-O4-C5-C6 174°; O4-C5-C6-O7 175°; C5-C6-C8-C9 -178°; C8-C9-O10-H18 0°; hydrogen bond O10-H···O7 1.68 Å,0.042

### CC(C)/C=C/N

conformer,shape,energy above the lowest (eV)
1,C1-C2-C4-C5 116°; C4-C5-N6-H16 -146°,0.000
2,C1-C2-C4-C5 0°; C4-C5-N6-H16 -145°,0.018

### CC(=O)N[C@@H]1CCN(C(N)=O)C1

conformer,shape,energy above the lowest (eV)
1,C1-C2-N4-C5 -175°; C2-N4-C5-C6 -75°; C7-N8-C9-N10 21°; N8-C9-N10-H22 166°,0.000
2,C1-C2-N4-C5 179°; C2-N4-C5-C6 -172°; C7-N8-C9-N10 -171°; N8-C9-N10-H22 -165°,0.047
3,C1-C2-N4-C5 177°; C2-N4-C5-C6 -78°; C7-N8-C9-N10 11°; N8-C9-N10-H22 31°,0.048
4,C1-C2-N4-C5 178°; C2-N4-C5-C6 -76°; C7-N8-C9-N10 13°; N8-C9-N10-H22 167°,0.058
5,C1-C2-N4-C5 176°; C2-N4-C5-C6 -90°; C7-N8-C9-N10 -170°; N8-C9-N10-H22 -166°,0.079

### CC(=O)NC[Si](C)(C)C

conformer,shape,energy above the lowest (eV)
1,C1-C2-N4-C5 -177°; C2-N4-C5-Si6 94°; N4-C5-Si6-C7 61°,0.000
2,C1-C2-N4-C5 -179°; C2-N4-C5-Si6 94°; N4-C5-Si6-C7 -177°,0.000
3,C1-C2-N4-C5 8°; C2-N4-C5-Si6 -165°; N4-C5-Si6-C7 -177°,0.109
4,C1-C2-N4-C5 8°; C2-N4-C5-Si6 102°; N4-C5-Si6-C7 56°,0.125

### CC(C)(C)N1C[C@@H](Cl)CC1=O

conformer,shape,energy above the lowest (eV)
1,C1-C2-N5-C6 -139°,0.000
2,C1-C2-N5-C6 24°,0.003